# Conformers of CSc1cccc(/C=C/c2ccc(C)cc2)c1, computed (gas phase, atoms numbered as in the SMILES, hydrogens last, from a machine-learned potential, ±0.1 kcal/mol)

| conformer | shape | ΔE (kcal/mol) |
| --- | --- | --- |
| 1 | C1-S2-C3-C4 180°; C6-C7-C8-C9 -177°; C8-C9-C10-C11 0° | 0.00 |
| 2 | C1-S2-C3-C4 -3°; C6-C7-C8-C9 -12°; C8-C9-C10-C11 164° | 0.16 |
| 3 | C1-S2-C3-C4 0°; C6-C7-C8-C9 -179°; C8-C9-C10-C11 0° | 0.17 |
| 4 | C1-S2-C3-C4 -4°; C6-C7-C8-C9 -166°; C8-C9-C10-C11 13° | 0.25 |
| 5 | C1-S2-C3-C4 53°; C6-C7-C8-C9 169°; C8-C9-C10-C11 169° | 0.97 |